Calculated proton affinities of C=CC=CC=CS (gas phase, 298.15 K, machine-learned potential, ±1.8 kJ/mol)

ion formed: atom, proton affinity (kJ/mol)
C=CC=CC=C[SH2+]: S, 800